Enthalpies of isomers, calculated (isolated molecules, 298.15 K)

C8H14O2S (±2 kJ/mol):

| isomer | ΔH relative to the lowest isomer listed (kJ/mol) |
| --- | --- |
| COC(=O)C1(SC)CCCC1 | 0 |
| CCOCC(=O)[C@H]1CCSC1 | 70 |
| C1CC[C@H]2OCSC[C@@H]2OC1 | 88 |

C16H19N3OS (±1.3 kJ/mol):

| isomer | ΔH relative to the lowest isomer listed (kJ/mol) |
| --- | --- |
| c1ncc2cc(O[C@]34CCCS[C@H]3CCNC4)ccc2n1 | 0 |
| c1ncc2cc(O[C@]34CCCS[C@@H]3CCNC4)ccc2n1 | 0 |

C8H17N2OP (±0.9 kJ/mol):

| isomer | ΔH relative to the lowest isomer listed (kJ/mol) |
| --- | --- |
| CP(C)[C@H]1NCCC[C@@H]1/C=N/O | 0 |
| CP(C)[C@H]1NCCC[C@H]1/C=N/O | 2 |
| CP(C)[C@H]1NCCC[C@H]1/C=N\O | 2 |
| CP(C)[C@H]1NCCC[C@@H]1/C=N\O | 3 |

C12H18O3 (±3 kJ/mol):

| isomer | ΔH relative to the lowest isomer listed (kJ/mol) |
| --- | --- |
| C=C[C@H]1CC[C@H](OC(C)=O)[C@@H](C(C)=O)C1 | 0 |
| CC[C@H](O)[C@H](O)Cc1ccc(OC)cc1 | 50 |
| COc1ccc(C[C@H](CO)CCO)cc1 | 79 |
| COCC[C@H](CO)c1ccc(OC)cc1 | 121 |

C14H17N (±1 kJ/mol):

| isomer | ΔH relative to the lowest isomer listed (kJ/mol) |
| --- | --- |
| CC/C=C/C=C/C=C/c1ccc(N)cc1 | 0 |
| CC/C=C/C=C\C=C\c1ccc(N)cc1 | 6 |
| CC/C=C/C=C/C=C\c1ccc(N)cc1 | 10 |
| CC/C=C/C=C\C=C/c1ccc(N)cc1 | 16 |

C15H15NO2S2 (±1.3 kJ/mol):

| isomer | ΔH relative to the lowest isomer listed (kJ/mol) |
| --- | --- |
| O=C(Oc1cncc2sccc12)[C@H]1S[C@@H]2CCCC[C@@H]21 | 0 |
| O=C(Oc1cncc2sccc12)[C@H]1S[C@H]2CCCC[C@H]21 | 11 |
| O=C(Oc1cncc2sccc12)[C@H]1S[C@@H]2CCCC[C@H]21 | 20 |
| O=C(Oc1cncc2sccc12)[C@H]1S[C@H]2CCCC[C@@H]21 | 21 |